Enthalpies of homolysis of NCc1ccc([N+](=O)[O-])s1 (calculated, isolated molecules, 298.15 K, from a machine-learned potential, ±2 kJ/mol)

bond: radicals formed | enthalpy of homolysis (kJ/mol)
- C-N: [NH2] + [CH2]c1ccc([N+](=O)[O-])s1 | 290.0
- C-C: [CH2]N + O=[N+]([O-])c1cc[c]s1 | 420.9
- N-H: [NH]Cc1ccc([N+](=O)[O-])s1 + [H] | 420.8
- C-H: N[CH]c1ccc([N+](=O)[O-])s1 + [H] | 318.2
- C-H: NCc1[c]cc([N+](=O)[O-])s1 + [H] | 481.1
- C-H: NCc1c[c]c([N+](=O)[O-])s1 + [H] | 493.6
- C-N: NCc1cc[c]s1 + O=[N+][O-] | 311.3